**Vibrations of CP(C)[C@](C)(N)C#N, C5H11N2P, calculated (gas phase, harmonic)**

Frequencies (harmonic, cm-1): 72, 136, 171, 183, 197, 211, 241, 246, 262, 297, 322, 343, 394, 492, 582, 623, 700, 735, 819, 836, 867, 886, 920, 972, 977, 1089, 1121, 1215, 1311, 1320, 1336, 1408, 1465, 1471, 1478, 1484, 1494, 1503, 1648, 2273, 3030, 3035, 3036, 3117, 3119, 3124, 3128, 3135, 3145, 3482, 3573
Zero-point energy: 413 kJ/mol
Entropy at 298.15 K (vibrations below 60 cm^-1 counted as 60): 413.2 J/(mol K)
Rotational constants (GHz): 1.965, 1.493, 1.402